Enthalpies of isomers (calculated, isolated molecules, 298.15 K, ±0.9 kJ/mol):

C6H11NS2:

| isomer | enthalpy above the lowest of these (kJ/mol) |
| --- | --- |
| C1C[C@H]2SCSC[C@@H]2N1 | 0 |
| C1C[C@H]2SCSC[C@H]2N1 | 7 |

C12H12O2:

| isomer | enthalpy above the lowest of these (kJ/mol) |
| --- | --- |
| C(=C/Oc1ccccc1)/C=C/[C@H]1CO1 | 0 |
| C(/C=C/[C@H]1CO1)=C\Oc1ccccc1 | 2 |
| C(/C=C\[C@H]1CO1)=C/Oc1ccccc1 | 7 |
| C(=C/[C@H]1CO1)/C=C/Oc1ccccc1 | 7 |